Computed proton affinities (gas phase, 298.15 K, machine-learned potential, ±1.8 kJ/mol):

CP(C)CF

ion formed: atom, proton affinity (kJ/mol)
C[PH+](C)CF: P, 910.0

FCOC(F)(F)F

FC[OH+]C(F)(F)F: O, 638.9

FCOc1ccccc1

FC[OH+]c1ccccc1: O, 749.8